Effects of one substituent, calculated (gas phase, 298.15 K, ±0.5 kcal/mol):

Addition of hydrogen cyanide to the carbonyl group with C#N

{"substituent": "2-hydroxyethyl", "molecule": "NC(=O)C(C=O)CCCO", "product": "N#CC(O)C(CCCO)C(N)=O", "reaction_enthalpy_kcal_per_mol": -17.4}
{"substituent": "2-thienyl", "molecule": "NC(=O)C(C=O)Cc1cccs1", "product": "N#CC(O)C(Cc1cccs1)C(N)=O", "reaction_enthalpy_kcal_per_mol": -16.5}
{"substituent": "silyl", "molecule": "NC(=O)C(C=O)C[SiH3]", "product": "N#CC(O)C(C[SiH3])C(N)=O", "reaction_enthalpy_kcal_per_mol": -15.4}
{"substituent": "H", "molecule": "CC(C=O)C(N)=O", "product": "CC(C(N)=O)C(O)C#N", "reaction_enthalpy_kcal_per_mol": -15.4}
{"substituent": "vinyl", "molecule": "C=CCC(C=O)C(N)=O", "product": "C=CCC(C(N)=O)C(O)C#N", "reaction_enthalpy_kcal_per_mol": -15.3}
{"substituent": "fluoromethyl", "molecule": "NC(=O)C(C=O)CCF", "product": "N#CC(O)C(CCF)C(N)=O", "reaction_enthalpy_kcal_per_mol": -14.1}

Bond dissociation enthalpy

{"substituent": "bromo", "molecule": "OCCCCCCBr", "product": "[CH2]CCCO + [CH2]CBr", "bond_dissociation_enthalpy_kcal_per_mol": 87.6}
{"substituent": "isopropyl", "molecule": "CC(C)CCCCCCO", "product": "[CH2]CC(C)C + [CH2]CCCO", "bond_dissociation_enthalpy_kcal_per_mol": 88.1}
{"substituent": "ethyl", "molecule": "CCCCCCCCO", "product": "[CH2]CCC + [CH2]CCCO", "bond_dissociation_enthalpy_kcal_per_mol": 88.1}
{"substituent": "tert-butyl", "molecule": "CC(C)(C)CCCCCCO", "product": "[CH2]CC(C)(C)C + [CH2]CCCO", "bond_dissociation_enthalpy_kcal_per_mol": 88.3}
{"substituent": "mercapto", "molecule": "OCCCCCCS", "product": "[CH2]CCCO + [CH2]CS", "bond_dissociation_enthalpy_kcal_per_mol": 88.4}
{"substituent": "aminomethyl", "molecule": "NCCCCCCCO", "product": "[CH2]CCN + [CH2]CCCO", "bond_dissociation_enthalpy_kcal_per_mol": 88.6}
{"substituent": "methyl", "molecule": "CCCCCCCO", "product": "[CH2]CC + [CH2]CCCO", "bond_dissociation_enthalpy_kcal_per_mol": 88.8}
{"substituent": "benzyl", "molecule": "OCCCCCCCc1ccccc1", "product": "[CH2]CCCO + [CH2]CCc1ccccc1", "bond_dissociation_enthalpy_kcal_per_mol": 88.9}
{"substituent": "cyclopropyl", "molecule": "OCCCCCCC1CC1", "product": "[CH2]CCCO + [CH2]CC1CC1", "bond_dissociation_enthalpy_kcal_per_mol": 89.0}
{"substituent": "hydroxy", "molecule": "OCCCCCCO", "product": "[CH2]CO + [CH2]CCCO", "bond_dissociation_enthalpy_kcal_per_mol": 89.0}
{"substituent": "chloro", "molecule": "OCCCCCCCl", "product": "[CH2]CCCO + [CH2]CCl", "bond_dissociation_enthalpy_kcal_per_mol": 89.0}
{"substituent": "acetyl", "molecule": "CC(=O)CCCCCCO", "product": "[CH2]CC(C)=O + [CH2]CCCO", "bond_dissociation_enthalpy_kcal_per_mol": 89.0}
{"substituent": "methoxycarbonyl", "molecule": "COC(=O)CCCCCCO", "product": "[CH2]CC(=O)OC + [CH2]CCCO", "bond_dissociation_enthalpy_kcal_per_mol": 89.2}
{"substituent": "methylsulfonyl", "molecule": "CS(=O)(=O)CCCCCCO", "product": "[CH2]CS(C)(=O)=O + [CH2]CCCO", "bond_dissociation_enthalpy_kcal_per_mol": 89.2}
{"substituent": "carboxy", "molecule": "O=C(O)CCCCCCO", "product": "[CH2]CC(=O)O + [CH2]CCCO", "bond_dissociation_enthalpy_kcal_per_mol": 89.4}
{"substituent": "methylthio", "molecule": "CSCCCCCCO", "product": "[CH2]CSC + [CH2]CCCO", "bond_dissociation_enthalpy_kcal_per_mol": 89.4}
{"substituent": "formyl", "molecule": "O=CCCCCCCO", "product": "[CH2]CC=O + [CH2]CCCO", "bond_dissociation_enthalpy_kcal_per_mol": 89.7}
{"substituent": "vinyl", "molecule": "C=CCCCCCCO", "product": "[CH2]CC=C + [CH2]CCCO", "bond_dissociation_enthalpy_kcal_per_mol": 89.8}
{"substituent": "phenyl", "molecule": "OCCCCCCc1ccccc1", "product": "[CH2]CCCO + [CH2]Cc1ccccc1", "bond_dissociation_enthalpy_kcal_per_mol": 89.8}
{"substituent": "ethynyl", "molecule": "C#CCCCCCCO", "product": "C#CC[CH2] + [CH2]CCCO", "bond_dissociation_enthalpy_kcal_per_mol": 89.9}
{"substituent": "fluoro", "molecule": "OCCCCCCF", "product": "[CH2]CCCO + [CH2]CF", "bond_dissociation_enthalpy_kcal_per_mol": 90.1}
{"substituent": "acetoxy", "molecule": "CC(=O)OCCCCCCO", "product": "[CH2]COC(C)=O + [CH2]CCCO", "bond_dissociation_enthalpy_kcal_per_mol": 90.1}
{"substituent": "methoxy", "molecule": "COCCCCCCO", "product": "[CH2]COC + [CH2]CCCO", "bond_dissociation_enthalpy_kcal_per_mol": 90.1}
{"substituent": "trifluoromethyl", "molecule": "OCCCCCCC(F)(F)F", "product": "[CH2]CCCO + [CH2]CC(F)(F)F", "bond_dissociation_enthalpy_kcal_per_mol": 90.3}
{"substituent": "dimethylamino", "molecule": "CN(C)CCCCCCO", "product": "[CH2]CN(C)C + [CH2]CCCO", "bond_dissociation_enthalpy_kcal_per_mol": 90.4}
{"substituent": "hydroxymethyl", "molecule": "OCCCCCCCO", "product": "[CH2]CCO + [CH2]CCCO", "bond_dissociation_enthalpy_kcal_per_mol": 90.5}
{"substituent": "carbamoyl", "molecule": "NC(=O)CCCCCCO", "product": "[CH2]CC(N)=O + [CH2]CCCO", "bond_dissociation_enthalpy_kcal_per_mol": 90.9}
{"substituent": "nitro", "molecule": "O=[N+]([O-])CCCCCCO", "product": "[CH2]C[N+](=O)[O-] + [CH2]CCCO", "bond_dissociation_enthalpy_kcal_per_mol": 90.9}
{"substituent": "acetamido", "molecule": "CC(=O)NCCCCCCO", "product": "[CH2]CNC(C)=O + [CH2]CCCO", "bond_dissociation_enthalpy_kcal_per_mol": 91.3}
{"substituent": "amino", "molecule": "NCCCCCCO", "product": "[CH2]CN + [CH2]CCCO", "bond_dissociation_enthalpy_kcal_per_mol": 91.4}
{"substituent": "cyano", "molecule": "N#CCCCCCCO", "product": "[CH2]CC#N + [CH2]CCCO", "bond_dissociation_enthalpy_kcal_per_mol": 91.5}

{"substituent": "phenyl", "molecule": "N#CC1CCN(c2ccccc2)C1", "product": "N#CC1[CH]N(c2ccccc2)CC1 + [H]", "bond_dissociation_enthalpy_kcal_per_mol": 89.2}
{"substituent": "vinyl", "molecule": "C=CN1CCC(C#N)C1", "product": "C=CN1[CH]C(C#N)CC1 + [H]", "bond_dissociation_enthalpy_kcal_per_mol": 89.5}
{"substituent": "tert-butyl", "molecule": "CC(C)(C)N1CCC(C#N)C1", "product": "CC(C)(C)N1[CH]C(C#N)CC1 + [H]", "bond_dissociation_enthalpy_kcal_per_mol": 89.7}
{"substituent": "hydroxymethyl", "molecule": "N#CC1CCN(CO)C1", "product": "N#CC1[CH]N(CO)CC1 + [H]", "bond_dissociation_enthalpy_kcal_per_mol": 90.3}
{"substituent": "methylthio", "molecule": "CSN1CCC(C#N)C1", "product": "CSN1[CH]C(C#N)CC1 + [H]", "bond_dissociation_enthalpy_kcal_per_mol": 90.6}
{"substituent": "ethynyl", "molecule": "C#CN1CCC(C#N)C1", "product": "C#CN1[CH]C(C#N)CC1 + [H]", "bond_dissociation_enthalpy_kcal_per_mol": 91.1}
{"substituent": "isopropyl", "molecule": "CC(C)N1CCC(C#N)C1", "product": "CC(C)N1[CH]C(C#N)CC1 + [H]", "bond_dissociation_enthalpy_kcal_per_mol": 91.2}
{"substituent": "H", "molecule": "N#CC1CCNC1", "product": "N#CC1[CH]NCC1 + [H]", "bond_dissociation_enthalpy_kcal_per_mol": 91.2}
{"substituent": "dimethylamino", "molecule": "CN(C)N1CCC(C#N)C1", "product": "CN(C)N1[CH]C(C#N)CC1 + [H]", "bond_dissociation_enthalpy_kcal_per_mol": 91.2}
{"substituent": "acetyl", "molecule": "CC(=O)N1CCC(C#N)C1", "product": "CC(=O)N1[CH]C(C#N)CC1 + [H]", "bond_dissociation_enthalpy_kcal_per_mol": 91.2}
{"substituent": "aminomethyl", "molecule": "N#CC1CCN(CN)C1", "product": "N#CC1[CH]N(CN)CC1 + [H]", "bond_dissociation_enthalpy_kcal_per_mol": 91.3}
{"substituent": "ethyl", "molecule": "CCN1CCC(C#N)C1", "product": "CCN1[CH]C(C#N)CC1 + [H]", "bond_dissociation_enthalpy_kcal_per_mol": 91.3}
{"substituent": "methyl", "molecule": "CN1CCC(C#N)C1", "product": "CN1[CH]C(C#N)CC1 + [H]", "bond_dissociation_enthalpy_kcal_per_mol": 91.4}
{"substituent": "benzyl", "molecule": "N#CC1CCN(Cc2ccccc2)C1", "product": "N#CC1[CH]N(Cc2ccccc2)CC1 + [H]", "bond_dissociation_enthalpy_kcal_per_mol": 91.4}
{"substituent": "carbamoyl", "molecule": "N#CC1CCN(C(N)=O)C1", "product": "N#CC1[CH]N(C(N)=O)CC1 + [H]", "bond_dissociation_enthalpy_kcal_per_mol": 91.7}
{"substituent": "cyclopropyl", "molecule": "N#CC1CCN(C2CC2)C1", "product": "N#CC1[CH]N(C2CC2)CC1 + [H]", "bond_dissociation_enthalpy_kcal_per_mol": 91.7}
{"substituent": "amino", "molecule": "N#CC1CCN(N)C1", "product": "N#CC1[CH]N(N)CC1 + [H]", "bond_dissociation_enthalpy_kcal_per_mol": 92.0}
{"substituent": "formyl", "molecule": "N#CC1CCN(C=O)C1", "product": "N#CC1[CH]N(C=O)CC1 + [H]", "bond_dissociation_enthalpy_kcal_per_mol": 92.2}
{"substituent": "methoxycarbonyl", "molecule": "COC(=O)N1CCC(C#N)C1", "product": "COC(=O)N1[CH]C(C#N)CC1 + [H]", "bond_dissociation_enthalpy_kcal_per_mol": 92.5}
{"substituent": "mercapto", "molecule": "N#CC1CCN(S)C1", "product": "N#CC1[CH]N(S)CC1 + [H]", "bond_dissociation_enthalpy_kcal_per_mol": 92.7}
{"substituent": "cyano", "molecule": "N#CC1CCN(C#N)C1", "product": "N#CC1[CH]N(C#N)CC1 + [H]", "bond_dissociation_enthalpy_kcal_per_mol": 93.1}
{"substituent": "carboxy", "molecule": "N#CC1CCN(C(=O)O)C1", "product": "N#CC1[CH]N(C(=O)O)CC1 + [H]", "bond_dissociation_enthalpy_kcal_per_mol": 93.2}
{"substituent": "nitro", "molecule": "N#CC1CCN([N+](=O)[O-])C1", "product": "N#CC1[CH]N([N+](=O)[O-])CC1 + [H]", "bond_dissociation_enthalpy_kcal_per_mol": 93.3}
{"substituent": "methylsulfonyl", "molecule": "CS(=O)(=O)N1CCC(C#N)C1", "product": "CS(=O)(=O)N1[CH]C(C#N)CC1 + [H]", "bond_dissociation_enthalpy_kcal_per_mol": 93.4}
{"substituent": "trifluoromethyl", "molecule": "N#CC1CCN(C(F)(F)F)C1", "product": "N#CC1[CH]N(C(F)(F)F)CC1 + [H]", "bond_dissociation_enthalpy_kcal_per_mol": 93.9}
{"substituent": "acetamido", "molecule": "CC(=O)NN1CCC(C#N)C1", "product": "CC(=O)NN1[CH]C(C#N)CC1 + [H]", "bond_dissociation_enthalpy_kcal_per_mol": 94.6}
{"substituent": "methoxy", "molecule": "CON1CCC(C#N)C1", "product": "CON1[CH]C(C#N)CC1 + [H]", "bond_dissociation_enthalpy_kcal_per_mol": 95.0}
{"substituent": "hydroxy", "molecule": "N#CC1CCN(O)C1", "product": "N#CC1[CH]N(O)CC1 + [H]", "bond_dissociation_enthalpy_kcal_per_mol": 95.1}
{"substituent": "acetoxy", "molecule": "CC(=O)ON1CCC(C#N)C1", "product": "CC(=O)ON1[CH]C(C#N)CC1 + [H]", "bond_dissociation_enthalpy_kcal_per_mol": 95.1}